Calculated reaction enthalpies from bond strengths (gas phase, 298.15 K, bond dissociation enthalpies in kcal/mol, machine-learned potential, ±0.4 kcal/mol)

Nc1nnsn1 + hydrogen ([H][H]) → ammonia (N) + c1nnsn1: ΔH -5.8 kcal/mol
  broken: N-C in Nc1nnsn1 114.1, H-H in hydrogen ([H][H]) 104.1
  formed: N-H in ammonia (N) 107.2, C-H in c1nnsn1 116.8